## Conformers (calculated, isolated molecules, atoms numbered as in the SMILES, hydrogens last, ±0.4 kJ/mol)

### N#Cc1cccc(Cc2ncccn2)c1

conformer,shape,ΔE (kJ/mol)
1,C6-C7-C8-C9 -92°; C7-C8-C9-N10 -87°,0.0
2,C6-C7-C8-C9 100°; C7-C8-C9-N10 -94°,0.0
3,C6-C7-C8-C9 79°; C7-C8-C9-N10 93°,0.2

### N#Cc1cccc(N(CCOC(F)(F)F)Cc2cnncn2)n1

conformer,shape,ΔE (kJ/mol)
1,C6-C7-N8-C9 -177°; C7-N8-C9-C10 76°; N8-C9-C10-O11 63°; C9-C10-O11-C12 -137°; C10-O11-C12-F13 63°,0.0
2,C6-C7-N8-C9 178°; C7-N8-C9-C10 -77°; N8-C9-C10-O11 -56°; C9-C10-O11-C12 -97°; C10-O11-C12-F13 57°,3.3
3,C6-C7-N8-C9 3°; C7-N8-C9-C10 79°; N8-C9-C10-O11 -178°; C9-C10-O11-C12 102°; C10-O11-C12-F13 -176°,4.0
4,C6-C7-N8-C9 26°; C7-N8-C9-C10 -154°; N8-C9-C10-O11 48°; C9-C10-O11-C12 74°; C10-O11-C12-F13 -68°,14.2
5,C6-C7-N8-C9 166°; C7-N8-C9-C10 -92°; N8-C9-C10-O11 55°; C9-C10-O11-C12 103°; C10-O11-C12-F13 -52°,14.5

### N#Cc1cccc(/N=N/c2ncc[nH]2)c1

conformer,shape,ΔE (kJ/mol)
1,C6-C7-N8-N9 1°; N8-N9-C10-N11 -180°,0.0
2,C6-C7-N8-N9 -180°; N8-N9-C10-N11 -180°,1.6
3,C6-C7-N8-N9 179°; N8-N9-C10-N11 -1°,11.8

### N#Cc1cccc(NC(=O)c2ncco2)c1NN

conformer,shape,ΔE (kJ/mol)
1,C6-C7-N8-C9 17°; C7-N8-C9-O10 0°; N8-C9-C11-N12 -1°; C7-C16-N17-N18 -53°; C16-N17-N18-H26 -84°,0.0
2,C6-C7-N8-C9 17°; C7-N8-C9-O10 -2°; N8-C9-C11-N12 -4°; C7-C16-N17-N18 77°; C16-N17-N18-H26 -88°,8.7
3,C6-C7-N8-C9 19°; C7-N8-C9-O10 0°; N8-C9-C11-N12 178°; C7-C16-N17-N18 -54°; C16-N17-N18-H26 -82°,14.7
4,C6-C7-N8-C9 -33°; C7-N8-C9-O10 -5°; N8-C9-C11-N12 -1°; C7-C16-N17-N18 -157°; C16-N17-N18-H26 -83°,15.5
5,C6-C7-N8-C9 -127°; C7-N8-C9-O10 -10°; N8-C9-C11-N12 -4°; C7-C16-N17-N18 -168°; C16-N17-N18-H26 43°; hydrogen bond N17-H···O10 1.93 Å,16.7

### N#Cc1cccc(OC(=O)c2cccc(Cl)c2)c1

conformer,shape,ΔE (kJ/mol)
1,C6-C7-O8-C9 -59°; C7-O8-C9-O10 -1°; O8-C9-C11-C12 178°,0.0
2,C6-C7-O8-C9 -64°; C7-O8-C9-O10 -1°; O8-C9-C11-C12 -4°,0.4
3,C6-C7-O8-C9 -113°; C7-O8-C9-O10 1°; O8-C9-C11-C12 -177°,0.7
4,C6-C7-O8-C9 -146°; C7-O8-C9-O10 -139°; O8-C9-C11-C12 -157°,27.2

### N#Cc1cccc(OC(F)(F)F)c1CCc1ccc2sncc2c1

conformer,shape,ΔE (kJ/mol)
1,C6-C7-O8-C9 -15°; C7-O8-C9-F10 -53°; C7-C13-C14-C15 -97°; C13-C14-C15-C16 60°; C14-C15-C16-C17 82°,0.0
2,C6-C7-O8-C9 -17°; C7-O8-C9-F10 70°; C7-C13-C14-C15 -98°; C13-C14-C15-C16 58°; C14-C15-C16-C17 -93°,1.4
3,C6-C7-O8-C9 -78°; C7-O8-C9-F10 -174°; C7-C13-C14-C15 73°; C13-C14-C15-C16 53°; C14-C15-C16-C17 73°,1.7
4,C6-C7-O8-C9 -79°; C7-O8-C9-F10 -176°; C7-C13-C14-C15 73°; C13-C14-C15-C16 51°; C14-C15-C16-C17 -105°,2.4
5,C6-C7-O8-C9 -20°; C7-O8-C9-F10 -51°; C7-C13-C14-C15 -75°; C13-C14-C15-C16 -57°; C14-C15-C16-C17 -76°,3.2